Bond dissociation enthalpies (calculated, gas phase, 298.15 K, from a machine-learned potential, ±2 kJ/mol)

**NCn1nnnc1NN**

| bond | radicals formed | bond dissociation enthalpy (kJ/mol) |
| --- | --- | --- |
| C-N | [NH2] (amino radical) + [CH2]n1nnnc1NN | 357 |
| C-N | [CH2]N + NNC1=NN=N[N]1 | 322 |
| C-N | NCn1[c]nnn1 + [NH]N | 399 |
| N-N | [NH]c1nnnn1CN + [NH2] (amino radical) | 234 |
| N-H | [NH]Cn1nnnc1NN + [H] (hydrogen atom) | 428 |
| C-H | N[CH]n1nnnc1NN + [H] (hydrogen atom) | 389 |
| N-H | NCn1nnnc1[N]N + [H] (hydrogen atom) | 310 |
| N-H | [NH]Nc1nnnn1CN + [H] (hydrogen atom) | 345 |

**O=CCCCC1CC1**

| bond | radicals formed | bond dissociation enthalpy (kJ/mol) |
| --- | --- | --- |
| C-C | [CH]=O (formyl radical) + [CH2]CCC1CC1 | 351 |
| C-C | [CH2]C=O + [CH2]CC1CC1 | 347 |
| C-C | [CH2]CC=O + [CH2]C1CC1 | 362 |
| C-C | [CH2]CCC=O + [CH]1CC1 | 412 |
| C-H | O=[C]CCCC1CC1 + [H] (hydrogen atom) | 373 |
| C-H | O=C[CH]CCC1CC1 + [H] (hydrogen atom) | 379 |
| C-H | O=CC[CH]CC1CC1 + [H] (hydrogen atom) | 415 |
| C-H | O=CCC[CH]C1CC1 + [H] (hydrogen atom) | 407 |
| C-H | O=CCCC[C]1CC1 + [H] (hydrogen atom) | 445 |
| C-H | O=CCCCC1[CH]C1 + [H] (hydrogen atom) | 456 |

**c1cnc2occc2n1**

| bond | radicals formed | bond dissociation enthalpy (kJ/mol) |
| --- | --- | --- |
| C-H | [c]1cnc2occc2n1 + [H] (hydrogen atom) | 457 |
| C-H | [c]1cnc2ccoc2n1 + [H] (hydrogen atom) | 457 |
| C-H | [c]1cc2nccnc2o1 + [H] (hydrogen atom) | 499 |
| C-H | [c]1coc2nccnc12 + [H] (hydrogen atom) | 504 |